Relaxed molecules, calculated positions (Å). Atoms in no particular order

atom	x (Å)	y (Å)	z (Å)
H1	-0.587	-3.852	2.262
H2	-1.632	-2.355	-0.579
C3	1.272	1.400	-0.744
H4	-1.471	0.839	-1.816
C5	0.542	0.290	0.051
C6	-0.895	-1.759	-0.059
C7	0.013	1.403	0.995
H8	-0.942	1.791	0.639
H9	1.002	3.347	0.381
H10	0.648	1.808	-1.539
H11	-1.807	-0.841	-2.262
O12	0.274	-1.785	2.046
C13	-0.436	-2.313	1.222
H14	2.058	2.150	1.155
H15	-0.254	-0.090	-2.666
H16	1.265	-0.300	0.607
H17	-0.065	1.148	2.048
C18	1.186	2.284	0.518
C19	-1.037	-0.158	-1.910
O20	-0.926	-3.562	1.405
H21	2.254	1.164	-1.149
C22	-0.463	-0.606	-0.602

Bonds of each atom but hydrogen, with their lengths:
C3: C5 1.548, H10 1.090, C18 1.543, H21 1.088
C5: C3 1.548, C7 1.552, H16 1.086, C22 1.496
C6: H2 1.081, C13 1.469, C22 1.346
C7: C5 1.552, H8 1.091, H17 1.086, C18 1.543
O12: C13 1.209
C13: C6 1.469, O12 1.209, O20 1.354
C18: C3 1.543, C7 1.543, H9 1.087, H14 1.088
C19: H4 1.091, H11 1.088, H15 1.091, C22 1.497
O20: H1 0.966, C13 1.354
C22: C5 1.496, C6 1.346, C19 1.497

Double bonds: C6=C22, O12=C13

SMILES: C/C(=C/C(=O)O)C1CCC1

Atoms in the order of the SMILES: C19, C22, C6, C13, O12, O20, C5, C7, C18, C3

atom	x (Å)	y (Å)	z (Å)
C1	1.270	-0.626	0.138
H2	-0.715	-1.280	-1.770
C3	-1.054	-0.768	-0.875
H4	-0.715	1.817	0.282
H5	-3.147	-0.678	-1.566
C6	1.514	0.812	-0.311
H7	1.499	2.854	0.336
H8	0.968	1.018	-1.233
C9	-0.322	-2.396	0.751
H10	1.732	1.693	1.643
O11	-1.490	0.574	-1.109
O12	-0.189	1.918	1.084
C13	-2.467	-0.422	-0.765
H14	-2.899	-0.306	0.221
H15	1.676	-1.311	-0.610
C16	1.181	1.880	0.720
N17	-0.401	-3.514	1.033
H18	1.812	-0.820	1.066
H19	2.574	0.914	-0.554
C20	-0.209	-0.986	0.360
H21	-0.615	-0.374	1.165

Bonds of each atom but hydrogen, with their lengths:
C1: C6 1.526, H15 1.093, H18 1.092, C20 1.538
C3: H2 1.085, O11 1.430, C13 1.459, C20 1.512
C6: C1 1.526, H8 1.091, C16 1.521, H19 1.092
C9: N17 1.156, C20 1.468
O11: C3 1.430, C13 1.437
O12: H4 0.964, C16 1.418
C13: C3 1.459, H5 1.081, O11 1.437, H14 1.083
C16: C6 1.521, H7 1.094, H10 1.091, O12 1.418
N17: C9 1.156
C20: C1 1.538, C3 1.512, C9 1.468, H21 1.090

Triple bond: C9#N17

SMILES: N#C[C@@H](CCCO)[C@H]1CO1

Atoms in the order of the SMILES: N17, C9, C20, C1, C6, C16, O12, C3, C13, O11

atom	x (Å)	y (Å)	z (Å)
F1	-3.273	1.786	-2.618
C2	-1.935	1.134	-0.097
C3	0.975	-0.740	1.376
C4	0.176	0.112	0.461
F5	-1.557	2.937	-3.224
C6	-1.366	1.656	-1.255
C7	1.731	-1.887	0.866
H8	0.405	1.836	-2.448
F9	1.951	-2.771	3.038
H10	0.645	-0.780	2.407
C11	-0.031	1.417	-1.555
H12	1.784	0.466	-0.906
F13	1.111	-4.036	1.503
F14	3.218	-3.581	1.498
H15	-1.598	-0.037	1.665
C16	-1.162	0.367	0.760
F17	-2.727	3.552	-1.524
H18	1.704	-2.123	-0.192
H19	-2.973	1.332	0.131
C20	0.739	0.644	-0.695
C21	2.009	-3.075	1.744
C22	-2.226	2.486	-2.162
O23	2.400	-0.696	1.227

Bonds of each atom but hydrogen, with their lengths:
F1: C22 1.339
C2: C6 1.392, C16 1.386, H19 1.081
C3: C4 1.484, C7 1.465, H10 1.083, O23 1.433
C4: C3 1.484, C16 1.395, C20 1.392
F5: C22 1.334
C6: C2 1.392, C11 1.389, C22 1.500
C7: C3 1.465, H18 1.084, C21 1.503, O23 1.413
F9: C21 1.330
C11: C6 1.389, H8 1.078, C20 1.389
F13: C21 1.337
F14: C21 1.334
C16: C2 1.386, C4 1.395, H15 1.083
F17: C22 1.340
C20: C4 1.392, C11 1.389, H12 1.081
C21: C7 1.503, F9 1.330, F13 1.337, F14 1.334
C22: F1 1.339, F5 1.334, C6 1.500, F17 1.340
O23: C3 1.433, C7 1.413

Aromatic bonds: C2:C6, C2:C16, C4:C16, C4:C20, C6:C11, C11:C20

SMILES: FC(F)(F)c1ccc([C@@H]2O[C@H]2C(F)(F)F)cc1

Atoms in the order of the SMILES: F1, C22, F5, F17, C6, C2, C16, C4, C3, O23, C7, C21, F13, F9, F14, C20, C11

atom	x (Å)	y (Å)	z (Å)
C1	-3.407	-0.009	0.441
C2	-2.645	0.409	-0.638
O3	1.476	-0.682	2.401
C4	-2.896	-0.066	1.729
H5	4.027	1.101	-0.808
H6	-3.526	-0.398	2.539
H7	-3.085	0.438	-1.622
H8	-0.710	1.104	-1.238
C9	0.662	1.118	1.088
N10	2.266	0.024	-1.129
C11	-0.782	0.740	0.871
H12	0.662	-1.127	-1.816
C13	1.535	-0.094	1.168
H14	1.645	-0.373	-3.084
C15	2.267	-0.576	0.160
H16	1.010	1.734	0.264
C17	-1.577	0.312	1.936
C18	3.617	0.395	-1.527
H19	4.287	-0.476	-1.584
O20	-5.448	-0.787	1.178
H21	1.982	-1.499	2.381
H22	3.589	0.870	-2.508
C23	1.676	-0.873	-2.116
C24	-1.327	0.780	-0.412
H25	2.879	-1.471	0.309
N26	-4.801	-0.403	0.214
H27	2.251	-1.805	-2.226
H28	0.765	1.672	2.022
O29	-5.234	-0.326	-0.927
H30	-1.156	0.270	2.931

Bonds of each atom but hydrogen, with their lengths:
C1: C2 1.385, C4 1.387, N26 1.466
C2: C1 1.385, H7 1.078, C24 1.388
O3: C13 1.367, H21 0.961
C4: C1 1.387, H6 1.079, C17 1.388
C9: C11 1.508, C13 1.496, H16 1.086, H28 1.091
N10: C15 1.422, C18 1.456, C23 1.458
C11: C9 1.508, C17 1.396, C24 1.395
C13: O3 1.367, C9 1.496, C15 1.336
C15: N10 1.422, C13 1.336, H25 1.094
C17: C4 1.388, C11 1.396, H30 1.081
C18: H5 1.088, N10 1.456, H19 1.100, H22 1.090
O20: N26 1.223
C23: N10 1.458, H12 1.088, H14 1.090, H27 1.101
C24: C2 1.388, H8 1.081, C11 1.395
N26: C1 1.466, O20 1.223, O29 1.223
O29: N26 1.223

Double bonds: C13=C15, O20=N26
Aromatic bonds: C1:C2, C1:C4, C2:C24, C4:C17, C11:C17, C11:C24

SMILES: CN(C)/C=C(/O)Cc1ccc([N+](=O)[O-])cc1

Atoms in the order of the SMILES: C18, N10, C23, C15, C13, O3, C9, C11, C17, C4, C1, N26, O20, O29, C2, C24

atom	x (Å)	y (Å)	z (Å)
H1	1.120	-0.766	0.820
O2	0.843	-1.960	2.840
H3	-0.302	2.429	-2.459
H4	0.451	1.998	1.223
S5	-0.609	-1.675	2.768
H6	-1.944	-0.676	0.961
O7	-0.136	-1.145	-2.851
C8	-0.910	-0.886	1.206
H9	1.115	1.553	-3.029
H10	0.924	3.371	0.220
C11	0.736	2.184	-2.226
C12	0.827	1.506	-0.864
H13	1.872	1.243	-0.668
H14	-1.345	-3.867	3.223
H15	1.588	-1.023	-1.824
C16	0.351	2.445	0.236
H17	-0.917	-3.659	1.497
C18	0.010	0.198	-0.855
H19	-0.700	2.700	0.085
H20	1.309	3.111	-2.228
H21	-2.475	-3.026	2.128
H22	-1.035	0.416	-1.083
C23	0.125	-0.518	0.457
C24	-1.428	-3.222	2.352
C25	0.526	-0.731	-1.932

Bonds of each atom but hydrogen, with their lengths:
O2: S5 1.481
S5: O2 1.481, C8 1.776, C24 1.799
O7: C25 1.206
C8: S5 1.776, H6 1.083, C23 1.330
C11: H3 1.092, H9 1.089, C12 1.524, H20 1.090
C12: C11 1.524, H13 1.095, C16 1.523, C18 1.542
C16: H4 1.088, H10 1.089, C12 1.523, H19 1.092
C18: C12 1.542, H22 1.092, C23 1.499, C25 1.513
C23: H1 1.088, C8 1.330, C18 1.499
C24: S5 1.799, H14 1.087, H17 1.088, H21 1.088
C25: O7 1.206, H15 1.107, C18 1.513

Double bonds: O2=S5, O7=C25, C8=C23

SMILES: CC(C)[C@@H](C=O)/C=C/[S@@](C)=O

Atoms in the order of the SMILES: C16, C12, C11, C18, C25, O7, C23, C8, S5, C24, O2

atom	x (Å)	y (Å)	z (Å)
H1	2.756	1.644	-0.318
C2	-0.976	-1.124	1.311
H3	-2.774	-1.010	0.010
O4	3.028	-0.492	-1.169
H5	-2.972	-0.188	1.623
H6	-0.903	1.191	-1.279
C7	-0.494	0.306	-0.789
H8	-0.795	-0.574	-1.357
H9	-0.763	-1.146	2.369
H10	-0.574	-1.953	0.747
H11	3.340	-1.335	-1.503
N12	1.641	-0.653	-1.222
O13	1.006	2.590	0.003
C14	-1.027	0.207	0.621
C15	-2.296	-0.554	0.865
C16	1.001	0.380	-0.811
H17	-0.861	1.082	1.235
C18	1.661	1.630	-0.338

Bonds of each atom but hydrogen, with their lengths:
C2: H9 1.079, H10 1.080, C14 1.500, C15 1.505
O4: H11 0.959, N12 1.397
C7: H6 1.091, H8 1.090, C14 1.511, C16 1.497
N12: O4 1.397, C16 1.283
O13: C18 1.211
C14: C2 1.500, C7 1.511, C15 1.500, H17 1.082
C15: C2 1.505, H3 1.080, H5 1.080, C14 1.500
C16: C7 1.497, N12 1.283, C18 1.491
C18: H1 1.095, O13 1.211, C16 1.491

Double bonds: N12=C16, O13=C18

SMILES: O=C/C(CC1CC1)=N\O

Atoms in the order of the SMILES: O13, C18, C16, C7, C14, C15, C2, N12, O4

atom	x (Å)	y (Å)	z (Å)
C1	0.485	-0.603	-0.235
C2	-0.689	1.472	0.507
H3	0.626	-0.897	0.805
C4	1.181	0.508	3.352
H5	-1.210	2.204	-0.108
H6	1.400	-0.860	-0.791
H7	1.687	-0.155	4.008
C8	1.064	1.585	-1.151
H9	-1.395	0.704	0.816
H10	0.252	-3.218	-0.840
O11	0.960	2.793	-1.261
N12	-0.678	-1.302	-0.743
H13	-0.880	-0.087	-2.433
H14	0.604	2.954	1.357
C15	-0.087	2.191	1.715
C16	-0.611	-2.708	-0.385
H17	0.042	-1.579	-2.725
H18	1.783	0.994	-1.736
H19	-0.543	-2.810	0.697
C20	-0.809	-1.144	-2.180
C21	0.612	1.279	2.620
H22	-1.516	-3.210	-0.721
H23	-0.885	2.697	2.257
N24	0.323	0.827	-0.310
H25	-1.720	-1.637	-2.516

Bonds of each atom but hydrogen, with their lengths:
C1: H3 1.090, H6 1.101, N12 1.449, N24 1.441
C2: H5 1.089, H9 1.088, C15 1.529, N24 1.452
C4: H7 1.061, C21 1.206
C8: O11 1.217, H18 1.099, N24 1.353
O11: C8 1.217
N12: C1 1.449, C16 1.452, C20 1.452
C15: C2 1.529, H14 1.090, C21 1.463, H23 1.089
C16: H10 1.101, N12 1.452, H19 1.089, H22 1.088
C20: N12 1.452, H13 1.089, H17 1.100, H25 1.089
C21: C4 1.206, C15 1.463
N24: C1 1.441, C2 1.452, C8 1.353

Double bond: C8=O11
Triple bond: C4#C21

SMILES: C#CCCN(C=O)CN(C)C

Atoms in the order of the SMILES: C4, C21, C15, C2, N24, C8, O11, C1, N12, C16, C20

atom	x (Å)	y (Å)	z (Å)
H1	-0.775	-2.002	-1.257
O2	-2.730	1.107	-0.058
C3	1.268	0.073	2.175
C4	2.512	-0.057	1.590
C5	-1.657	1.336	-0.965
C6	1.538	-0.870	-0.425
F7	3.605	0.277	2.300
H8	-0.839	-0.177	1.870
C9	-0.958	-1.090	-0.687
H10	-1.798	-1.285	-0.022
H11	1.649	-1.243	-1.436
H12	-2.221	-0.283	-2.233
C13	0.262	-0.754	0.127
H14	-0.774	1.694	-0.427
H15	-0.533	0.203	-2.367
C16	0.145	-0.278	1.432
H17	1.188	0.439	3.188
H18	-2.936	1.934	0.382
H19	3.665	-0.618	-0.119
H20	-1.935	2.089	-1.707
C21	-1.347	0.028	-1.658
C22	2.674	-0.525	0.299

Bonds of each atom but hydrogen, with their lengths:
O2: C5 1.424, H18 0.959
C3: C4 1.381, C16 1.392, H17 1.080
C4: C3 1.381, F7 1.345, C22 1.383
C5: O2 1.424, H14 1.094, H20 1.093, C21 1.512
C6: H11 1.083, C13 1.395, C22 1.391
F7: C4 1.345
C9: H1 1.091, H10 1.089, C13 1.505, C21 1.531
C13: C6 1.395, C9 1.505, C16 1.394
C16: C3 1.392, H8 1.082, C13 1.394
C21: C5 1.512, C9 1.531, H12 1.091, H15 1.094
C22: C4 1.383, C6 1.391, H19 1.080

Aromatic bonds: C3:C4, C3:C16, C4:C22, C6:C13, C6:C22, C13:C16

SMILES: OCCCc1ccc(F)cc1

Atoms in the order of the SMILES: O2, C5, C21, C9, C13, C16, C3, C4, F7, C22, C6